Conformers (computed, isolated molecules, atoms numbered as in the SMILES, hydrogens last, ±0.1 kcal/mol)

Cc1ccc(CC#Cc2ccccc2)cc1

| conformer | shape | ΔE (kcal/mol) |
| --- | --- | --- |
| 1 | C4-C5-C6-C7 -164° | 0.00 |
| 2 | C4-C5-C6-C7 89° | 0.44 |
| 3 | C4-C5-C6-C7 -91° | 0.48 |
| 4 | C4-C5-C6-C7 -91° | 0.57 |

ClC#CCC1CC1

| conformer | shape | ΔE (kcal/mol) |
| --- | --- | --- |
| 1 | C3-C4-C5-C6 36° | 0.00 |
| 2 | C3-C4-C5-C6 84° | 0.24 |

ClC#CCCc1ccccc1

| conformer | shape | ΔE (kcal/mol) |
| --- | --- | --- |
| 1 | C3-C4-C5-C6 -180°; C4-C5-C6-C7 -89° | 0.00 |
| 2 | C3-C4-C5-C6 -64°; C4-C5-C6-C7 -84° | 0.04 |